Calculated isomers (gas phase, 298.15 K)

C10H12 (±0.8 kJ/mol)

isomer: enthalpy above the lowest of these (kJ/mol)
C#C[C@H]1CCCC[C@H]1C#C: 2
C#C[C@H]1CCCC[C@@H]1C#C: 0

C11H22 (±0.9 kJ/mol)

CC(C)(C)[C@@H]1CC[C@H](C)CC1: 8
CC(C)(C)[C@@H]1CC[C@@H](C)CC1: 0

C19H23NO4 (±4 kJ/mol)

O=C(OCO)[C@]1(C#Cc2ccccc2)C[C@H]2C[C@H](CO)C[C@H]2CN1: 28
C#Cc1ccc2c(c1OC[C@]1(CN)CC[C@H](O)C1)C[C@@H](C(=O)O)C2: 0

C4H6N2O2 (±1.5 kJ/mol)

C=C[C@H]1CN1[N+](=O)[O-]: 414
C=CN1C[C@H]1[N+](=O)[O-]: 375
N[C@H]1C=C([N+](=O)[O-])C1: 343
O=[N+]([O-])N1C=CCC1: 297
NC(=O)N1C[C@H]1C=O: 4
O=C(O)[C@H]1CCN=N1: 0

C7H14N2OS2 (±2 kJ/mol)

C[C@H]1SC[C@H](/C=N/O)[C@@H](N)[C@H]1S: 213
N[C@]12SSC[C@H]1NC[C@@H]2CCO: 94
CC(=O)N[C@H]1CCCSS[C@H]1N: 0

C5H6F3NO3 (±0.9 kJ/mol)

O=C(O)CC/N=C\OC(F)(F)F: 4
O=C(O)CC/N=C/OC(F)(F)F: 0

C7H13NO3 (±0.9 kJ/mol)

COC/C=C\OCNC(C)=O: 1
COC/C=C/OCNC(C)=O: 0

C9H12BFO4 (±3 kJ/mol)

OB(O)COCOCc1ccc(F)cc1: 75
CO[C@](O)(CB(O)O)c1ccc(F)cc1: 0